Conformers (computed, gas phase, atoms numbered as in the SMILES, hydrogens last, machine-learned potential, ±0.004 eV):

**CCOC[Si](C)(C)c1cccc2cnccc12**

conformer: shape | energy above the lowest (eV)
1: C1-C2-O3-C4 179°; C2-O3-C4-Si5 174°; O3-C4-Si5-C6 26°; C4-Si5-C8-C9 -128° | 0.000
2: C1-C2-O3-C4 -180°; C2-O3-C4-Si5 180°; O3-C4-Si5-C6 -60°; C4-Si5-C8-C9 0° | 0.033
3: C1-C2-O3-C4 180°; C2-O3-C4-Si5 -179°; O3-C4-Si5-C6 -177°; C4-Si5-C8-C9 -118° | 0.034
4: C1-C2-O3-C4 -77°; C2-O3-C4-Si5 176°; O3-C4-Si5-C6 37°; C4-Si5-C8-C9 -121° | 0.050
5: C1-C2-O3-C4 -72°; C2-O3-C4-Si5 -171°; O3-C4-Si5-C6 -153°; C4-Si5-C8-C9 123° | 0.056

**CCOC[Si](C)(C)c1ccccc1CNC(=O)c1ncc(F)nn1**

1: C1-C2-O3-C4 177°; C2-O3-C4-Si5 176°; O3-C4-Si5-C6 107°; C4-Si5-C8-C9 -91°; C12-C13-C14-N15 116°; hydrogen bond N15-H···O3 1.93 Å | 0.000
2: C1-C2-O3-C4 -178°; C2-O3-C4-Si5 -180°; O3-C4-Si5-C6 -172°; C4-Si5-C8-C9 93°; C12-C13-C14-N15 -112° | 0.061
3: C1-C2-O3-C4 -179°; C2-O3-C4-Si5 -176°; O3-C4-Si5-C6 61°; C4-Si5-C8-C9 -104°; C12-C13-C14-N15 -91° | 0.064
4: C1-C2-O3-C4 -77°; C2-O3-C4-Si5 173°; O3-C4-Si5-C6 -61°; C4-Si5-C8-C9 -145°; C12-C13-C14-N15 -115° | 0.086
5: C1-C2-O3-C4 -179°; C2-O3-C4-Si5 -180°; O3-C4-Si5-C6 -68°; C4-Si5-C8-C9 -126°; C12-C13-C14-N15 82° | 0.086

**CCOC[Si](C)(C)c1coc(C(F)F)c1**

1: C1-C2-O3-C4 -180°; C2-O3-C4-Si5 177°; O3-C4-Si5-C6 57°; C4-Si5-C8-C9 -128°; O10-C11-C12-F13 -171° | 0.000
2: C1-C2-O3-C4 180°; C2-O3-C4-Si5 -180°; O3-C4-Si5-C6 -177°; C4-Si5-C8-C9 33°; O10-C11-C12-F13 -71° | 0.001
3: C1-C2-O3-C4 -179°; C2-O3-C4-Si5 -178°; O3-C4-Si5-C6 -58°; C4-Si5-C8-C9 -110°; O10-C11-C12-F13 -170° | 0.014
4: C1-C2-O3-C4 179°; C2-O3-C4-Si5 -179°; O3-C4-Si5-C6 -58°; C4-Si5-C8-C9 47°; O10-C11-C12-F13 -73° | 0.045
5: C1-C2-O3-C4 72°; C2-O3-C4-Si5 174°; O3-C4-Si5-C6 -177°; C4-Si5-C8-C9 33°; O10-C11-C12-F13 -71° | 0.055

**CCOC[Si](C)(C)c1nn[nH]n1**

1: C1-C2-O3-C4 -180°; C2-O3-C4-Si5 180°; O3-C4-Si5-C6 62°; C4-Si5-C8-N9 -180° | 0.000
2: C1-C2-O3-C4 180°; C2-O3-C4-Si5 174°; O3-C4-Si5-C6 177°; C4-Si5-C8-N9 -47° | 0.003
3: C1-C2-O3-C4 -75°; C2-O3-C4-Si5 -177°; O3-C4-Si5-C6 61°; C4-Si5-C8-N9 -1° | 0.048
4: C1-C2-O3-C4 -76°; C2-O3-C4-Si5 -179°; O3-C4-Si5-C6 61°; C4-Si5-C8-N9 178° | 0.050
5: C1-C2-O3-C4 73°; C2-O3-C4-Si5 171°; O3-C4-Si5-C6 52°; C4-Si5-C8-N9 -53° | 0.053

**CCOC[Si@](C)(CC#Cc1ccncn1)c1ncno1**

1: C1-C2-O3-C4 179°; C2-O3-C4-Si5 178°; O3-C4-Si5-C6 173°; C4-Si5-C7-C8 64°; C4-Si5-C16-N17 -51° | 0.000
2: C1-C2-O3-C4 -179°; C2-O3-C4-Si5 -178°; O3-C4-Si5-C6 67°; C4-Si5-C7-C8 -177°; C4-Si5-C16-N17 -96° | 0.008
3: C1-C2-O3-C4 -180°; C2-O3-C4-Si5 -175°; O3-C4-Si5-C6 -54°; C4-Si5-C7-C8 62°; C4-Si5-C16-N17 -146° | 0.028
4: C1-C2-O3-C4 -178°; C2-O3-C4-Si5 171°; O3-C4-Si5-C6 50°; C4-Si5-C7-C8 66°; C4-Si5-C16-N17 8° | 0.038
5: C1-C2-O3-C4 -178°; C2-O3-C4-Si5 179°; O3-C4-Si5-C6 58°; C4-Si5-C7-C8 70°; C4-Si5-C16-N17 116° | 0.047

**CCOC[Si@](C)(CC)[C@]1(/C=N\O)[C@H](C(F)F)CC[C@@H]2O[C@@]21C**

1: C1-C2-O3-C4 72°; C2-O3-C4-Si5 177°; O3-C4-Si5-C6 162°; C4-Si5-C7-C8 56°; C4-Si5-C9-C10 41° | 0.000
2: C1-C2-O3-C4 179°; C2-O3-C4-Si5 176°; O3-C4-Si5-C6 46°; C4-Si5-C7-C8 21°; C4-Si5-C9-C10 166° | 0.072
3: C1-C2-O3-C4 -73°; C2-O3-C4-Si5 -174°; O3-C4-Si5-C6 55°; C4-Si5-C7-C8 66°; C4-Si5-C9-C10 -74° | 0.086
4: C1-C2-O3-C4 77°; C2-O3-C4-Si5 178°; O3-C4-Si5-C6 55°; C4-Si5-C7-C8 150°; C4-Si5-C9-C10 -70° | 0.124
5: C1-C2-O3-C4 -72°; C2-O3-C4-Si5 -174°; O3-C4-Si5-C6 56°; C4-Si5-C7-C8 179°; C4-Si5-C9-C10 -162° | 0.193